# Isomers (calculated, isolated molecules, 298.15 K)

## C7H15OP (±0.19 kcal/mol)

{"isomer": "C/C(=C/P(C)C)CCO", "relative_enthalpy_kcal_per_mol": 0.0}
{"isomer": "C/C(=C\\P(C)C)CCO", "relative_enthalpy_kcal_per_mol": 0.1}

## C7H11NO (±0.4 kcal/mol)

{"isomer": "C=C(C)[C@H]1N[C@@H]1C(C)=O", "relative_enthalpy_kcal_per_mol": 0.0}
{"isomer": "C=C[C@H]1N[C@H]1CC(C)=O", "relative_enthalpy_kcal_per_mol": 5.6}
{"isomer": "O=C[C@H]1N[C@@H]1C1CCC1", "relative_enthalpy_kcal_per_mol": 14.7}
{"isomer": "C1CC(C2=NOCC2)C1", "relative_enthalpy_kcal_per_mol": 24.3}
{"isomer": "CC#C[C@H]1N[C@@H]1CCO", "relative_enthalpy_kcal_per_mol": 30.8}
{"isomer": "C1CC1[C@H]1N[C@@H]1[C@@H]1CO1", "relative_enthalpy_kcal_per_mol": 40.1}

## C7H11NO2 (±0.2 kcal/mol)

{"isomer": "N[C@H]1C(=O)OC[C@@H]1C1CC1", "relative_enthalpy_kcal_per_mol": 0.0}
{"isomer": "N[C@H]1C(=O)OC[C@H]1C1CC1", "relative_enthalpy_kcal_per_mol": 0.7}

## C8H10N2O3 (±0.6 kcal/mol)

{"isomer": "NC(=O)CC(O)(O)c1ccncc1", "relative_enthalpy_kcal_per_mol": 0.0}
{"isomer": "CC(=O)NC(=O)/C=C\\[C@H](O)CC#N", "relative_enthalpy_kcal_per_mol": 19.8}
{"isomer": "C[C@](N)(O)c1ccc([N+](=O)[O-])cc1", "relative_enthalpy_kcal_per_mol": 72.9}
{"isomer": "N[C@](O)(C[N+](=O)[O-])c1ccccc1", "relative_enthalpy_kcal_per_mol": 73.5}
{"isomer": "N[C@H](O)Cc1ccc([N+](=O)[O-])cc1", "relative_enthalpy_kcal_per_mol": 75.5}